Geometry (calculated, gas phase, Å, at the energy minimum):

**C=C[C@@H](N/C=C\[S@](C)=O)c1cccs1, C10H13NOS2**

27
C=C[C@@H](N/C=C\[S@](C)=O)c1cccs1 C10H13NOS2
C -0.9840 1.0697 -0.4929
H -1.0180 1.8202 -4.2020
H -1.7538 0.5877 0.0991
C 0.6092 -0.0789 0.9549
C 2.9910 -0.1290 1.6933
H 0.5263 0.6087 1.8058
H 0.7018 2.2783 -4.3730
C -1.3423 2.0386 -1.3599
S -0.1761 2.9696 -2.2914
H 1.0027 1.2213 -0.6509
S -0.6636 -2.4103 0.0241
H 2.7844 0.5968 2.4687
C -1.6765 -3.2869 1.0927
H -2.1608 -4.1885 0.7581
N 0.2831 0.5904 -0.3023
H -2.3611 -3.0728 3.1268
H 0.2472 0.8802 -3.3486
C -0.3352 -1.2158 1.2198
C -0.0506 1.8638 -3.7057
O 1.1485 2.8819 -1.6021
H 4.0041 -0.4928 1.6080
H -0.9225 -0.8640 3.2595
H -2.3727 2.3450 -1.4536
H 2.2458 -1.2779 0.0962
C -0.9937 -1.4933 2.3846
C -1.7655 -2.6866 2.3147
C 2.0323 -0.5555 0.8760

Rotational constants (GHz): 0.928, 0.301, 0.260

**C=C[C@@H](N/C=C/S)C(F)F, C6H9F2NS**

19
C=C[C@@H](N/C=C/S)C(F)F C6H9F2NS
H 1.1108 -2.1867 -1.4767
S -0.5441 0.3729 4.0215
H -1.4613 0.4822 1.7480
F 1.0053 1.9454 -1.3952
H 1.4227 -0.4742 2.2118
C -0.5607 0.1910 2.2690
C -0.1149 -0.5587 -2.0247
F -1.1722 2.0678 -1.5836
H -1.2584 -0.1290 -0.2891
C 0.5867 -1.6632 -2.2634
H 1.6583 -0.3915 -0.0575
C -0.1660 1.6039 -0.7976
H -0.2139 2.1107 0.1644
H 0.6367 -2.0744 -3.2602
H -1.2826 -0.6994 4.3383
C 0.5477 -0.2189 1.6284
H -0.6428 -0.0648 -2.8299
N 0.7078 -0.4012 0.2721
C -0.2592 0.0882 -0.6758

Rotational constants (GHz): 1.752, 0.545, 0.467

**C=C[C@@H](N/C=C/S)P(C)C, C7H14NPS**

24
C=C[C@@H](N/C=C/S)P(C)C C7H14NPS
H -2.3934 -0.2811 -1.0731
H 3.5452 0.7349 1.1679
C -0.4449 0.9191 0.2686
C 2.5669 0.8405 0.6999
C -2.0705 -0.5353 -2.0709
C 0.1029 -0.4197 -0.1054
H -0.5806 -1.2026 0.2563
H 0.6551 0.0087 2.7442
H 1.9936 1.5931 1.2406
C -1.3525 1.1208 1.2243
H -3.7542 0.3940 -3.4470
H -0.0287 1.7596 -0.2750
C -0.7742 -0.6884 -2.3865
P 1.7502 -0.8032 0.7046
H -1.7973 0.2923 1.7614
S -3.3079 -0.8588 -3.2827
C 1.2209 -0.8779 2.4543
H 1.1046 -1.0897 -1.7970
H 0.6144 -1.7670 2.6216
H -1.6833 2.1159 1.4828
N 0.3065 -0.5307 -1.5388
H 2.7199 1.1710 -0.3268
H -0.5025 -0.9414 -3.4036
H 2.1096 -0.9538 3.0800

Rotational constants (GHz): 1.988, 0.418, 0.387

**C=C[C@@H](N/C=C\S)P(C)C, C7H14NPS**

24
C=C[C@@H](N/C=C\S)P(C)C C7H14NPS
H -0.1068 -1.3079 2.3237
C 2.5572 -1.3834 -0.3406
H -1.9006 -2.2176 -0.5582
N 0.1323 0.5619 -0.4357
C -1.6208 -1.1946 -0.3311
H -2.2668 0.6563 0.4573
H 2.6219 -0.2996 -0.2511
H 2.7062 -1.6694 -1.3813
H -0.0152 -1.0484 -1.7121
H 3.3475 -1.8458 0.2498
P 0.9391 -2.0144 0.2462
H -3.5121 -0.7094 0.4444
C -0.5517 2.7996 -1.0670
S -0.2974 3.4519 0.5517
C -0.1977 -0.8303 -0.6539
C 0.9055 -1.2654 1.9229
H 1.2594 -0.2334 1.9327
H -0.8088 3.4792 -1.8633
H -1.5686 3.7730 0.8277
C -2.5104 -0.3717 0.2232
H -0.4194 1.1460 -2.3512
H 0.0671 0.8712 0.5244
H 1.5501 -1.8523 2.5759
C -0.3099 1.5049 -1.3346

Rotational constants (GHz): 1.371, 0.552, 0.492

**C=C[C@@H](N/C=C/S)S(C)(=O)=O, C6H11NO2S2**

22
C=C[C@@H](N/C=C/S)S(C)(=O)=O C6H11NO2S2
S 3.8930 1.3390 1.5267
S -2.1995 -0.1399 0.5098
H 1.6069 2.5074 0.3686
C 0.8358 -1.2818 -1.3033
C 2.3540 0.6549 1.0112
C 0.1017 -1.3775 -0.1978
H -2.0597 0.6102 -1.7161
H -0.5632 1.8186 0.3238
C -2.5904 -0.1917 -1.2098
N 0.1092 1.0843 0.1459
C 1.3983 1.4571 0.5229
H 1.1627 -2.1690 -1.8251
H -3.6649 -0.0319 -1.2595
C -0.3934 -0.1948 0.5816
H 2.1927 -0.4008 1.1733
H 1.1337 -0.3192 -1.6944
O -2.6782 -1.3375 1.1305
H -0.1867 -2.3408 0.2032
H -2.3215 -1.1614 -1.6139
H 4.6811 0.6905 0.6591
H -0.2221 -0.3657 1.6552
O -2.5896 1.1502 1.0082

Rotational constants (GHz): 1.760, 0.399, 0.367

**C=C[C@@H](N/C=C/S)c1ccc([N+](=O)[O-])cc1, C11H12N2O2S**

28
C=C[C@@H](N/C=C/S)c1ccc([N+](=O)[O-])cc1 C11H12N2O2S
C -1.7969 -0.1078 -2.4109
H 1.4974 -0.6219 -0.9400
C 0.7927 1.0483 2.8008
C -0.2881 -3.1839 -1.8516
C 0.0580 1.7308 0.1960
C -0.0379 0.4053 0.6213
H 0.2607 -0.9524 2.2552
N 1.3638 3.3922 3.2652
O 1.6547 3.0497 4.4014
C 0.8792 2.3538 2.3456
H 1.6832 -2.5311 -2.1530
H -0.6581 -4.7197 -3.6093
H -1.2862 -2.9754 -1.4946
O 1.4468 4.5333 2.8364
H 1.0780 0.8140 3.8140
S 0.0470 -4.7974 -2.4723
H 0.6023 3.7475 0.7500
C 0.3335 0.0746 1.9236
H -2.7162 0.1986 -2.8874
C 0.7062 -2.2864 -1.7572
C -0.4936 -0.6759 -0.3355
H -2.5978 -0.0650 -0.4715
C 0.5220 2.7166 1.0562
H -0.2432 1.9901 -0.8094
H -0.9372 -0.3039 -3.0362
C -1.7277 -0.2526 -1.0909
H -0.7581 -1.5589 0.2628
N 0.6158 -1.0224 -1.2088

Rotational constants (GHz): 1.344, 0.169, 0.157